# Reaction thermochemistry, computed (isolated molecules, 298.15 K, machine-learned potential, ±2 kJ/mol)

reaction: reaction enthalpy (kJ/mol)
FC1CCC=C1CCl + water (O) ⇌ OCC1=CCCC1F + hydrogen chloride (Cl): 26.9
FC1CCC=C1CCl + methane (C) ⇌ CC1=CCCC1F + chloromethane (CCl): 14.1
FC1CCC=C1CCl + bromine (BrBr) ⇌ FC1CCC(Br)C1(Br)CCl: -102.2
FC1CCC=C1CCl + chlorine (ClCl) ⇌ FC1(Cl)CCC=C1CCl + hydrogen chloride (Cl): -132.8
FC1CCC=C1CCl + hydrogen bromide (Br) ⇌ FC1CCC(Br)C1CCl: -63.5
FC1CCC=C1CCl + hydrogen chloride (Cl) ⇌ FC1CCCC1(Cl)CCl: -55.1
FC1CCC=C1CCl + hydrogen bromide (Br) ⇌ FC1CCCC1(Br)CCl: -62.2
FC1CCC=C1CCl + hydrogen chloride (Cl) ⇌ FC1CCC(Cl)C1CCl: -55.4
CC(=O)OOCS + hydrogen ([H][H]) ⇌ acetic acid (CC(=O)O) + OCS: -315.1
CC(=O)OOCS + methane (C) ⇌ ethane (CC) + O=COOCS: 44.2
CC(=O)OOCS + chlorine (ClCl) ⇌ CC(=O)OOC(S)Cl + hydrogen chloride (Cl): -116.1
CC(=O)OOCS + chlorine (ClCl) ⇌ O=C(CCl)OOCS + hydrogen chloride (Cl): -89.8
ON1CCN=N1 + chlorine (ClCl) ⇌ ON1CC(Cl)N=N1 + hydrogen chloride (Cl): -113.0
ON1CCN=N1 + chlorine (ClCl) ⇌ ON1N=NCC1Cl + hydrogen chloride (Cl): -120.1
O=CC=CC(O)C1CC1 + hydrogen bromide (Br) ⇌ O=CC(Br)CC(O)C1CC1: -61.9
O=CC=CC(O)C1CC1 + hydrogen chloride (Cl) ⇌ O=CCC(Cl)C(O)C1CC1: -58.1
O=CC=CC(O)C1CC1 ⇌ O=CC=CC(=O)C1CC1 + hydrogen ([H][H]): 53.4
O=CC=CC(O)C1CC1 + water (O) ⇌ O=CC(O)CC(O)C1CC1: -39.0
O=CC=CC(O)C1CC1 + hydrogen ([H][H]) ⇌ O=CCCC(O)C1CC1: -115.2
O=CC=CC(O)C1CC1 + bromine (BrBr) ⇌ O=CC(Br)C(Br)C(O)C1CC1: -95.0
O=CC=CC(O)C1CC1 + methanol (CO) ⇌ COC(O)C=CC(O)C1CC1: -28.7
O=CC=CC(O)C1CC1 + 1,3-butadiene (C=CC=C) ⇌ O=CC1CC=CCC1C(O)C1CC1: -156.0
O=[N+]([O-])c1cnsc1 + chlorine (ClCl) ⇌ O=[N+]([O-])c1cnsc1Cl + hydrogen chloride (Cl): -89.1
O=[N+]([O-])c1cnsc1 + chlorine (ClCl) ⇌ O=[N+]([O-])c1csnc1Cl + hydrogen chloride (Cl): -99.7
O=[N+]([O-])c1cnsc1 + nitric acid (O[N+](=O)[O-]) ⇌ O=[N+]([O-])c1csnc1[N+](=O)[O-] + water (O): -71.1
O=[N+]([O-])c1cnsc1 + nitric acid (O[N+](=O)[O-]) ⇌ O=[N+]([O-])c1cnsc1[N+](=O)[O-] + water (O): -52.9
O=[N+]([O-])c1cnsc1 + 3 hydrogen ([H][H]) ⇌ Nc1cnsc1 + 2 water (O): -461.7